**Calculated proton affinities of CC(C=O)P(C)C (isolated molecules, 298.15 K, from a machine-learned potential, ±0.019 eV)**

| ion formed | atom | proton affinity (eV) |
| --- | --- | --- |
| CC(C=O)[PH+](C)C | P | 9.831 |
| CC(C=[OH+])P(C)C | O | 8.752 |